Bond strengths, calculated (gas phase, 298.15 K, ±1.9 kJ/mol):

CC(CO)CCO:

bond	radicals formed	bond dissociation enthalpy (kJ/mol)
C-C	[CH3] + OC[CH]CCO	368
C-C	C[CH]CCO + [CH2]O	361
C-O	[CH2]C(C)CCO + [OH]	401
C-C	C[CH]CO + [CH2]CO	375
C-C	[CH2]C(C)CO + [CH2]O	366
C-O	[CH2]CC(C)CO + [OH]	401
C-H	[CH2]C(CO)CCO + [H]	424
C-H	C[C](CO)CCO + [H]	400
C-H	CC([CH]O)CCO + [H]	402
O-H	CC(C[O])CCO + [H]	443
C-H	CC([CH]CO)CO + [H]	412
C-H	CC(CO)C[CH]O + [H]	397
O-H	CC(CO)CC[O] + [H]	441

C#CCc1cncs1:

bond	radicals formed	bond dissociation enthalpy (kJ/mol)
C-C	[C]#C + [CH2]c1cncs1	458
C-C	C#C[CH2] + [c]1cncs1	401
C-H	[C]#CCc1cncs1 + [H]	559
C-H	C#C[CH]c1cncs1 + [H]	326
C-H	C#CCc1[c]ncs1 + [H]	479
C-H	C#CCc1cn[c]s1 + [H]	465

C=CCC=CC(F)(F)F:

bond	radicals formed	bond dissociation enthalpy (kJ/mol)
C-C	[CH]=C + [CH2]C=CC(F)(F)F	362
C-C	[CH2]C=C + [CH]=CC(F)(F)F	371
C-C	[CH]=CCC=C + F[C](F)F	462
C-F	C=CCC=C[C](F)F + [F]	495
C-H	[CH]=CCC=CC(F)(F)F + [H]	466
C-H	C=[C]CC=CC(F)(F)F + [H]	453
C-H	C=C[CH]C=CC(F)(F)F + [H]	318
C-H	C=CC[C]=CC(F)(F)F + [H]	459
C-H	C=CCC=[C]C(F)(F)F + [H]	477